Computed conformers (isolated molecules, atoms numbered as in the SMILES, hydrogens last, from a machine-learned potential, ±0.4 kJ/mol)

C[Si](C)(C)CC(=S)CC#N

conformer: shape, relative energy (kJ/mol)
- 1: C1-Si2-C5-C6 -165°; Si2-C5-C6-S7 -91°; C5-C6-C8-C9 16°, 0.0
- 2: C1-Si2-C5-C6 -37°; Si2-C5-C6-S7 -88°; C5-C6-C8-C9 1°, 0.0
- 3: C1-Si2-C5-C6 51°; Si2-C5-C6-S7 91°; C5-C6-C8-C9 -19°, 0.1
- 4: C1-Si2-C5-C6 -82°; Si2-C5-C6-S7 -97°; C5-C6-C8-C9 -100°, 7.0

C[Si](C)(C)CC(=S)Cc1ccccc1

- 1: C1-Si2-C5-C6 -69°; Si2-C5-C6-S7 86°; C5-C6-C8-C9 -73°; C6-C8-C9-C10 111°, 0.0
- 2: C1-Si2-C5-C6 174°; Si2-C5-C6-S7 87°; C5-C6-C8-C9 -70°; C6-C8-C9-C10 -67°, 0.0
- 3: C1-Si2-C5-C6 -39°; Si2-C5-C6-S7 -65°; C5-C6-C8-C9 -68°; C6-C8-C9-C10 -83°, 1.5
- 4: C1-Si2-C5-C6 -77°; Si2-C5-C6-S7 -95°; C5-C6-C8-C9 57°; C6-C8-C9-C10 65°, 2.1

Cc1ccc(C(=S)C[C@H]2CO2)cc1

- 1: C4-C5-C6-S7 158°; C5-C6-C8-C9 97°; C6-C8-C9-C10 -155°, 0.0
- 2: C4-C5-C6-S7 159°; C5-C6-C8-C9 94°; C6-C8-C9-C10 -157°, 0.2
- 3: C4-C5-C6-S7 5°; C5-C6-C8-C9 75°; C6-C8-C9-C10 90°, 2.7
- 4: C4-C5-C6-S7 -165°; C5-C6-C8-C9 -90°; C6-C8-C9-C10 -31°, 4.3
- 5: C4-C5-C6-S7 -23°; C5-C6-C8-C9 -87°; C6-C8-C9-C10 90°, 4.8

Cc1ccc(CC(=S)C#N)cc1

- 1: C4-C5-C6-C7 -82°; C5-C6-C7-S8 111°, 0.0
- 2: C4-C5-C6-C7 -88°; C5-C6-C7-S8 110°, 0.1

Cc1ccc(CC(=S)C(C)C)cc1

- 1: C4-C5-C6-C7 -104°; C5-C6-C7-S8 -113°; C6-C7-C9-C10 -109°, 0.0
- 2: C4-C5-C6-C7 71°; C5-C6-C7-S8 -111°; C6-C7-C9-C10 119°, 0.0
- 3: C4-C5-C6-C7 -71°; C5-C6-C7-S8 110°; C6-C7-C9-C10 137°, 0.5
- 4: C4-C5-C6-C7 -119°; C5-C6-C7-S8 -109°; C6-C7-C9-C10 -88°, 5.6

Cc1ccc(CC(=S)[C@H]2CO2)cc1

- 1: C4-C5-C6-C7 -117°; C5-C6-C7-S8 -105°; C6-C7-C9-C10 -59°, 0.0
- 2: C4-C5-C6-C7 -81°; C5-C6-C7-S8 91°; C6-C7-C9-C10 -59°, 2.1
- 3: C4-C5-C6-C7 -77°; C5-C6-C7-S8 93°; C6-C7-C9-C10 -58°, 2.2
- 4: C4-C5-C6-C7 103°; C5-C6-C7-S8 94°; C6-C7-C9-C10 -59°, 2.3